Vibrations, calculated (isolated molecules, harmonic):

CS[C@@H]1CC[C@@]23SCC[C@@H](Cl)C[C@@H]2SCC[C@@H]3C1, C14H23ClS3

Vibrational wavenumbers, cm⁻¹: 43, 55, 68, 99, 112, 127, 163, 174, 179, 198, 209, 213, 238, 242, 280, 291, 324, 336, 352, 380, 388, 414, 434, 456, 474, 512, 530, 560, 579, 613, 691, 699, 721, 742, 764, 786, 795, 820, 842, 866, 895, 907, 912, 958, 965, 973, 977, 996, 1004, 1016, 1025, 1033, 1089, 1095, 1104, 1124, 1137, 1153, 1158, 1172, 1181, 1188, 1216, 1224, 1238, 1253, 1270, 1285, 1293, 1304, 1305, 1319, 1333, 1335, 1351, 1356, 1365, 1374, 1380, 1387, 1392, 1396, 1399, 1409, 1460, 1463, 1472, 1476, 1477, 1480, 1490, 1493, 1498, 1509, 3008, 3010, 3027, 3028, 3030, 3036, 3041, 3043, 3045, 3059, 3060, 3064, 3076, 3077, 3083, 3087, 3090, 3099, 3111, 3119, 3120, 3127, 3144
Zero-point energy: 220.7 kcal/mol
Entropy at 298.15 K (vibrations below 60 cm^-1 counted as 60): 572.9 J/(mol K)
Rotational constants (GHz): 0.421, 0.212, 0.173

CS[C@@H]1CC[C@@]23SCC[C@H](Cl)C[C@@H]2SCC[C@@H]3C1, C14H23ClS3

Vibrational wavenumbers, cm⁻¹: 40, 51, 64, 113, 121, 133, 149, 167, 173, 195, 207, 227, 229, 248, 262, 286, 298, 342, 362, 377, 389, 417, 429, 447, 464, 494, 505, 540, 563, 616, 700, 720, 733, 743, 770, 790, 804, 828, 845, 868, 901, 908, 912, 971, 974, 976, 980, 1003, 1014, 1020, 1036, 1052, 1091, 1092, 1108, 1117, 1130, 1134, 1159, 1170, 1172, 1188, 1215, 1219, 1248, 1256, 1270, 1284, 1287, 1302, 1305, 1320, 1326, 1335, 1339, 1357, 1360, 1364, 1378, 1384, 1386, 1392, 1395, 1402, 1461, 1470, 1475, 1476, 1481, 1490, 1491, 1493, 1497, 1503, 3008, 3015, 3022, 3029, 3034, 3036, 3040, 3041, 3043, 3057, 3059, 3062, 3076, 3077, 3086, 3090, 3090, 3096, 3110, 3116, 3120, 3129, 3145
Zero-point energy: 220.7 kcal/mol
Entropy at 298.15 K (vibrations below 60 cm^-1 counted as 60): 574.5 J/(mol K)
Rotational constants (GHz): 0.493, 0.179, 0.151

CS[C@@H]1CC[C@@H]2[C@@H]3CNCC[C@H]3[C@@H]2C1, C12H21NS

Vibrational wavenumbers, cm⁻¹: 46, 64, 92, 142, 165, 178, 211, 231, 275, 295, 320, 347, 367, 402, 429, 473, 504, 540, 558, 625, 681, 739, 746, 754, 794, 807, 833, 860, 878, 913, 927, 952, 970, 975, 979, 996, 1001, 1022, 1044, 1069, 1102, 1112, 1125, 1132, 1144, 1164, 1178, 1192, 1213, 1223, 1235, 1254, 1264, 1282, 1284, 1315, 1316, 1328, 1339, 1348, 1356, 1359, 1367, 1375, 1380, 1389, 1401, 1416, 1450, 1472, 1479, 1482, 1489, 1493, 1496, 1497, 1501, 1505, 2994, 3010, 3014, 3016, 3026, 3029, 3033, 3037, 3040, 3042, 3046, 3053, 3066, 3071, 3076, 3086, 3089, 3090, 3125, 3142, 3511
Zero-point energy: 199.1 kcal/mol
Entropy at 298.15 K (vibrations below 60 cm^-1 counted as 60): 474.2 J/(mol K)
Rotational constants (GHz): 1.046, 0.409, 0.379

CS[C@@H]1CC[C@@H]2[C@@H]3CNCC[C@H]3[C@H]2C1, C12H21NS

Vibrational wavenumbers, cm⁻¹: 42, 60, 87, 126, 148, 174, 197, 238, 250, 311, 317, 323, 360, 386, 456, 488, 495, 507, 572, 666, 690, 722, 745, 749, 792, 813, 824, 848, 891, 900, 927, 951, 967, 970, 975, 983, 1003, 1019, 1064, 1082, 1091, 1116, 1130, 1150, 1154, 1162, 1182, 1204, 1211, 1219, 1236, 1248, 1278, 1289, 1293, 1305, 1323, 1338, 1344, 1348, 1354, 1360, 1369, 1373, 1385, 1423, 1430, 1436, 1442, 1474, 1486, 1487, 1491, 1497, 1498, 1500, 1505, 1509, 2982, 2991, 3012, 3022, 3024, 3026, 3027, 3036, 3037, 3040, 3043, 3045, 3075, 3079, 3081, 3089, 3091, 3092, 3127, 3143, 3518
Zero-point energy: 199.2 kcal/mol
Entropy at 298.15 K (vibrations below 60 cm^-1 counted as 60): 479.3 J/(mol K)
Rotational constants (GHz): 1.319, 0.322, 0.285